## Computed dissociation curves (isolated molecules, molecules kept rigid in the shapes that they have in contact, zero with the same shapes far apart, from a machine-learned potential, ±0.4 kJ/mol)

### C/C(O)=C/CO and N (ammonia), H···N

distance (Å)  energy (kJ/mol)
1.56          -15
1.76          -32
1.96          -36
2.16          -33
2.36          -29
2.66          -21
2.96          -15
3.46          -7
3.96          -3
4.96          0
5.96          0
7.96          0

### [NH4+] (ammonium) and Oc1ccccc1 (phenol), H···O

distance (Å)  energy (kJ/mol)
1.23          -43
1.43          -86
1.63          -95
1.83          -91
2.03          -81
2.33          -66
2.63          -53
3.13          -37
3.63          -28
4.63          -17
5.63          -11
7.63          -6

### NC(N)=[NH2+] (guanidinium) and FF (fluorine), N···F

distance (Å)  energy (kJ/mol)
2.84          -4
3.04          -10
3.24          -11
3.44          -10
3.64          -9
3.94          -7
4.24          -5
4.74          -3
5.24          -2
6.24          -1
7.24          -1
9.24          0